Bond dissociation enthalpies (calculated, isolated molecules, 298.15 K, some bonds left out, from a machine-learned potential, ±1.8 kJ/mol):

**2-bromopyridine (Brc1ccccn1)**

bond: radicals formed, bond dissociation enthalpy (kJ/mol)
- C-Br: bromine atom ([Br]) + [c]1ccccn1, 324
- C-H: Brc1ccc[c]n1 + hydrogen atom ([H]), 453
- C-H: Brc1c[c]ccn1 + hydrogen atom ([H]), 470
- C-H: Brc1cc[c]cn1 + hydrogen atom ([H]), 478
- C-H: Brc1[c]cccn1 + hydrogen atom ([H]), 478

**CSN(N)C(=O)O**

- N-S: C[S] + N[N]C(=O)O, 186
- N-N: CS[N]C(=O)O + amino radical ([NH2]), 223
- C-S: methyl radical ([CH3]) + NN([S])C(=O)O, 258
- C-N: CS[N]N + O=[C]O, 307
- N-H: CSN([NH])C(=O)O + hydrogen atom ([H]), 349
- C-H: [CH2]SN(N)C(=O)O + hydrogen atom ([H]), 398
- C-O: CSN(N)[C]=O + hydroxyl radical ([OH]), 453

**CS(=O)(=O)C=C[N+](=O)[O-]**

- C-N: [CH]=CS(C)(=O)=O + O=[N+][O-], 277
- C-S: methyl radical ([CH3]) + O=[N+]([O-])C=C[S](=O)=O, 308
- C-S: C[S](=O)=O + [CH]=C[N+](=O)[O-], 328
- C-H: [CH2]S(=O)(=O)C=C[N+](=O)[O-] + hydrogen atom ([H]), 437
- C-H: CS(=O)(=O)[C]=C[N+](=O)[O-] + hydrogen atom ([H]), 480
- C-H: CS(=O)(=O)C=[C][N+](=O)[O-] + hydrogen atom ([H]), 490

**CC(CS)CC#N**

- C-S: [CH2]C(C)CC#N + sulfanyl radical ([SH]), 316
- C-C: C[CH]CS + [CH2]C#N, 342
- C-C: C[CH]CC#N + [CH2]S, 352
- S-H: CC(C[S])CC#N + hydrogen atom ([H]), 364
- C-C: methyl radical ([CH3]) + N#CC[CH]CS, 374
- C-H: CC([CH]C#N)CS + hydrogen atom ([H]), 393
- C-H: CC([CH]S)CC#N + hydrogen atom ([H]), 397
- C-H: C[C](CS)CC#N + hydrogen atom ([H]), 405
- C-H: [CH2]C(CS)CC#N + hydrogen atom ([H]), 428
- C-C: [CH2]C(C)CS + [C]#N, 512

**CCOc1cc[nH]c1**

- C-O: ethyl radical ([CH2]C) + [O]c1cc[nH]c1, 251
- N-H: CCOC1=C[N]C=C1 + hydrogen atom ([H]), 366
- C-C: methyl radical ([CH3]) + [CH2]Oc1cc[nH]c1, 370
- C-H: C[CH]Oc1cc[nH]c1 + hydrogen atom ([H]), 402
- C-H: [CH2]COc1cc[nH]c1 + hydrogen atom ([H]), 429
- C-O: CC[O] + [c]1cc[nH]c1, 436
- C-H: CCOc1[c][nH]cc1 + hydrogen atom ([H]), 493
- C-H: CCOc1c[c][nH]c1 + hydrogen atom ([H]), 500
- C-H: CCOc1[c]c[nH]c1 + hydrogen atom ([H]), 504

**CC(=O)N=CB(O)O**

- C-C: methyl radical ([CH3]) + O=[C]N=CB(O)O, 279
- C-N: acetyl radical (C[C]=O) + [N]=CB(O)O, 303
- C-H: CC(=O)N=[C]B(O)O + hydrogen atom ([H]), 390
- C-H: [CH2]C(=O)N=CB(O)O + hydrogen atom ([H]), 405
- C-B: [CH]=NC(C)=O + O[B]O, 433
- O-H: CC(=O)N=CB([O])O + hydrogen atom ([H]), 489
- B-O: CC(=O)N=C[B]O + hydroxyl radical ([OH]), 628

**OCc1nn[nH]n1**

- C-O: hydroxyl radical ([OH]) + [CH2]c1nn[nH]n1, 352
- C-H: O[CH]c1nn[nH]n1 + hydrogen atom ([H]), 353
- O-H: [O]Cc1nn[nH]n1 + hydrogen atom ([H]), 448
- C-C: [CH2]O + [c]1nn[nH]n1, 459
- N-H: OCC1=N[N]N=N1 + hydrogen atom ([H]), 464